Reaction enthalpies from bond strengths, computed (isolated molecules, 298.15 K, bond dissociation enthalpies in kJ/mol, ±3 kJ/mol)

CC(=O)NCC(=O)C=Cc1ccc(C)cc1 + N -> CC(=O)NCC(N)=O + C=Cc1ccc(C)cc1: ΔH -21 kJ/mol
  broken: C-C in CC(=O)NCC(=O)C=Cc1ccc(C)cc1 420, N-H in N 449
  formed: C-N in CC(=O)NCC(N)=O 426, C-H in C=Cc1ccc(C)cc1 464

CC(=O)NCC(=O)C=Cc1ccc(Cl)cc1 + BrBr -> Clc1ccc(C=CBr)cc1 + CC(=O)NCC(=O)Br: ΔH -15 kJ/mol
  broken: C-C in CC(=O)NCC(=O)C=Cc1ccc(Cl)cc1 418, Br-Br in BrBr 192
  formed: C-Br in Clc1ccc(C=CBr)cc1 333, C-Br in CC(=O)NCC(=O)Br 292